Calculated positions (Å), a relaxed molecule. Atoms in the order of the SMILES, hydrogens last

18
C7H9FO
C 0.735 1.406 2.437
C 0.299 0.729 1.364
C 1.247 0.392 0.302
C 1.088 -0.386 -0.781
C -0.093 -1.221 -1.137
C -0.606 -1.067 -2.541
O -0.589 -1.999 -0.347
C -1.153 0.371 1.267
F -1.662 0.793 0.039
H 0.060 1.702 3.227
H 1.779 1.663 2.549
H 2.202 0.896 0.397
H 1.900 -0.418 -1.499
H -0.999 -0.056 -2.658
H -1.389 -1.793 -2.732
H 0.206 -1.189 -3.258
H -1.716 0.882 2.046
H -1.310 -0.702 1.328

Bonds of each atom but hydrogen, with their lengths:
C1: C2 1.342, H10 1.080, H11 1.081
C2: C1 1.342, C3 1.463, C8 1.499
C3: C2 1.463, C4 1.343, H12 1.084
C4: C3 1.343, C5 1.490, H13 1.084
C5: C4 1.490, C6 1.503, O7 1.215
C6: C5 1.503, H14 1.091, H15 1.085, H16 1.090
O7: C5 1.215
C8: C2 1.499, F9 1.395, H17 1.089, H18 1.086
F9: C8 1.395

Double bonds: C1=C2, C3=C4, C5=O7

C3=C4 Z: C2 and C5 on the same side

SMILES: C=C(/C=C\C(C)=O)CF